Geometry (calculated, isolated molecules, Å, at the energy minimum)

29
C8H18N2S
H 2.867 -1.105 0.385
H -2.292 1.709 1.625
H 0.700 2.731 -0.254
H 0.392 2.625 1.493
H 3.132 -0.524 2.038
H -0.830 3.288 0.423
H -0.702 -1.552 1.085
H -1.628 -2.613 -0.901
H 1.965 -1.800 1.743
C -1.631 0.855 1.476
C -0.213 -1.368 0.126
C -0.056 2.526 0.502
H 0.417 -0.241 -3.610
N -0.620 -1.533 -2.351
H 1.772 1.055 1.208
C 2.379 -0.879 1.338
H -0.833 0.503 -2.612
N 1.342 0.142 1.236
H -1.070 0.691 2.396
H -1.258 1.168 -0.605
H 0.596 -2.093 0.033
C 0.393 0.035 0.150
C -1.199 -1.618 -1.016
S 1.287 0.278 -1.474
H 0.093 -2.246 -2.454
C -0.042 -0.246 -2.624
H -2.257 -0.017 1.294
H -2.029 -0.911 -0.970
C -0.675 1.142 0.319
SMILES: CN[C@]1(C(C)C)CCNCS1

57
C18H33ClN4O
N 6.115 1.991 0.140
H 5.027 3.749 0.017
H 1.261 2.314 -1.959
N 1.084 2.046 -0.995
H 2.503 0.304 -2.487
H -4.899 0.430 -1.569
H 2.927 2.445 0.564
H -4.963 -1.928 -1.306
H -3.429 -4.776 0.114
N 3.281 0.117 1.756
H -4.500 -0.420 1.284
C -2.205 -3.199 0.871
C -3.405 -3.686 0.053
N 1.967 1.041 -0.553
H -3.247 -3.451 -1.002
H -2.468 0.979 1.329
H 5.949 3.346 -1.422
C -2.201 -1.713 1.241
H -3.303 2.492 -0.360
H 5.008 2.117 1.887
H -2.815 1.405 -1.651
H 2.700 -0.836 -1.134
C 3.228 1.655 -0.131
H -5.335 1.268 -0.095
C 5.317 1.362 1.163
H 3.471 3.052 -1.759
H 2.315 0.107 1.445
H 4.357 1.538 -1.974
C 4.072 0.639 0.649
H 1.084 -0.430 -1.709
C -3.208 1.442 -0.634
C -5.097 -1.797 -0.227
H -0.110 0.217 0.573
H -1.298 -3.428 0.307
C 2.082 -0.033 -1.531
H 4.177 -1.279 2.672
C -4.768 -3.121 0.462
C 5.313 2.927 -0.644
C -4.549 0.679 -0.566
C -2.742 -0.776 0.167
C -0.795 0.861 0.035
Cl 6.365 0.224 2.063
H -5.542 -3.843 0.195
H 4.394 -0.177 -0.008
C -2.258 0.677 0.293
H -2.141 -3.780 1.794
O 3.567 -1.279 1.929
C -0.281 1.784 -0.783
H -4.821 -3.004 1.549
H 6.509 1.275 -0.460
H -2.793 -1.555 2.147
H -2.452 -1.135 -0.830
H -6.153 -1.558 -0.075
C -4.266 -0.609 0.229
C 4.061 2.293 -1.241
H -1.177 -1.435 1.503
H -0.914 2.470 -1.330
SMILES: CN(N/C=C/[C@H]1CC[C@H]2CCCCC[C@@H]21)[C@@H]1CCN[C@H](Cl)[C@H]1NO

57
C18H33ClN4O
C 2.536 -0.028 3.038
H 1.139 -1.194 4.095
H 2.661 1.581 1.575
H 3.269 -0.332 3.785
H 3.032 1.569 5.232
H -1.008 -1.709 3.604
H 2.228 -0.146 -1.974
H 1.911 -0.772 1.291
N 2.739 -0.876 1.877
C -0.006 0.130 -0.096
N -0.160 1.109 2.141
H 0.072 2.180 0.383
C 0.914 -0.544 -3.699
H -2.723 0.518 -1.162
C -2.345 0.663 -2.177
H 2.616 3.271 3.359
N 0.072 -0.166 2.723
H 3.479 -2.607 2.046
H -0.864 0.507 -4.376
H 1.086 0.289 5.835
H 1.195 -1.560 -1.799
C -1.117 -0.218 -2.355
C -0.627 -0.397 -3.805
C -3.668 -1.036 -3.620
C -1.174 -0.686 3.267
C -0.000 1.163 0.755
O 2.641 -2.238 2.334
H -1.918 -0.694 2.474
H -3.289 1.013 -4.087
H 0.028 1.278 4.848
C -1.280 -1.595 -4.489
C 0.111 0.278 -1.576
C 1.018 0.820 4.886
H 1.406 0.298 -4.188
N 2.198 2.356 3.447
H 1.766 2.775 5.437
C 1.239 -0.544 -2.202
H -4.401 0.802 -2.761
H -2.039 1.712 -2.237
C 1.156 -0.178 3.704
C -3.471 0.420 -3.187
H -4.703 -1.164 -3.941
H -1.116 -2.473 -3.854
H -3.526 -1.711 -2.770
H -2.898 -0.710 -5.584
H -0.762 -1.796 -5.430
Cl 4.699 1.608 2.719
H 0.265 1.336 -1.824
H 0.337 1.851 2.623
H -1.566 -0.090 4.100
H -1.346 -1.219 -1.966
C 2.875 1.407 2.626
H -0.120 -0.877 0.295
C 2.074 1.922 4.836
H -3.128 -2.399 -5.193
H 1.263 -1.449 -4.197
C -2.769 -1.450 -4.788
SMILES: CN(N/C=C/[C@H]1CC[C@H]2CCCCC[C@@H]21)[C@@H]1CCN[C@@H](Cl)[C@@H]1NO